Geometry, calculated (gas phase, Å, at the energy minimum)

37
C17H15N5
C -1.2789 1.0491 0.7074
C -1.4878 3.4318 -0.0105
H 0.4488 1.2634 1.9730
C -0.6646 -4.3181 -1.2124
H -2.5706 3.4258 -0.1653
C 2.3064 -1.3554 -1.6050
C -0.9819 -2.9772 -0.9035
H 0.1835 2.1242 -0.4257
H -1.0910 4.2183 -0.6509
C -0.0251 -1.9932 -1.0021
C 2.9212 -3.9538 -2.1524
N -0.3106 -0.6395 -0.7372
C -0.8690 2.8718 2.3875
C 0.5980 -4.6686 -1.6124
C 1.5987 -3.6739 -1.7381
N -1.4163 5.0853 1.7688
N -0.6993 3.2179 3.6592
C -0.8990 -0.3546 0.3528
H -1.3350 6.3771 3.3816
H -2.3679 1.0625 0.8476
H 2.0748 -0.3174 -1.4041
C 3.8240 -2.9300 -2.2605
C -0.6303 1.4295 2.0421
N -0.8714 4.4900 4.0121
H -1.9897 -2.7126 -0.6138
C -1.2436 3.8186 1.4183
H -0.9938 0.8110 2.8625
H 4.8407 -3.1220 -2.5748
H 3.2128 -4.9692 -2.3830
C 1.2856 -2.3272 -1.4474
H -1.2581 1.7422 -1.3362
C -0.9055 2.0679 -0.3597
H -1.4351 -5.0720 -1.1311
H 0.8413 -5.6964 -1.8439
N 3.5304 -1.6287 -1.9972
H -1.1309 -1.1293 1.0934
C -1.2106 5.3525 3.0612
SMILES: C(=N\c1cccc2ccncc12)/[C@@H]1CCc2ncnnc2C1

27
C9H17P
H 2.6859 2.1758 0.1899
H -1.9645 -0.7997 3.1691
C 2.2239 -0.4146 -2.5078
H -2.3557 -1.7913 -0.8029
C 0.3406 0.5127 -0.6838
C -1.5096 -0.8878 2.1820
H 0.0465 1.2662 -1.4099
H -2.6554 -0.0649 -0.9736
C 2.8565 1.6779 -0.7638
C -0.6575 -0.5512 -0.2828
H 2.4470 2.2948 -1.5652
C -0.3188 0.1240 2.0421
H 1.6829 -1.3389 -2.7042
H -1.1150 -1.9034 2.1186
H 3.9320 1.5799 -0.9078
H 3.2710 -0.5726 -2.7649
C -2.6286 -0.7285 1.1162
P 2.0872 0.0102 -0.7254
H 0.6248 -0.3871 2.2323
H -0.4085 0.9375 2.7628
C -0.4233 0.6170 0.6218
H -3.3915 -1.4843 1.3057
H -0.1224 -1.4235 0.0836
H 1.8192 0.3760 -3.1420
C -2.1381 -0.8133 -0.3720
H -1.2151 1.3517 0.5130
H -3.1134 0.2375 1.2689
SMILES: CP(C)C1[C@@H]2CCCC[C@@H]12

27
C9H17P
C -0.9078 -1.2363 -0.2044
C 2.3626 -0.5238 -1.7834
C 2.8505 0.4079 0.8099
C -0.6344 -0.7363 1.1893
C -2.5241 0.6842 -0.4698
H -0.9453 0.1938 -1.8293
P 1.5109 0.4082 -0.4483
C -1.6484 -0.3401 -1.1853
H -1.9407 0.4560 2.3382
H -1.1431 -2.2888 -0.2865
H -0.6913 -1.4827 1.9706
H 3.1512 0.0918 -2.2155
H 1.6481 -0.7610 -2.5709
H 3.6546 1.0686 0.4876
H -2.2577 -0.9649 -1.8388
H -3.3160 0.1671 0.0809
C -1.6819 1.5055 0.4961
H -0.8635 1.9695 -0.0563
H 3.2554 -0.5928 0.9703
H 2.7995 -1.4525 -1.4119
H -3.0091 1.3338 -1.1996
C -1.1312 0.6292 1.6243
H 1.1053 -1.8434 0.4423
H 2.4596 0.7859 1.7537
C 0.5184 -0.9532 0.2331
H -2.2732 2.3109 0.9342
H -0.3485 1.1632 2.1694
SMILES: CP(C)[C@@H]1[C@@H]2CCCC[C@@H]21

27
C9H17P
C 1.2921 1.1198 -1.3787
C -0.5942 -0.6542 -0.9495
C 1.7194 -1.1476 2.5302
H 2.1843 1.0368 -1.9998
H -1.1234 -0.8505 2.9583
C 0.1132 -0.4427 0.3656
H 0.0951 1.4273 -3.1421
H -2.5400 0.2393 -0.8213
H -0.8802 -2.5752 3.2993
H 1.3589 -0.2222 2.9828
H 0.4987 2.9067 -2.2852
H -1.0297 2.1472 -0.4047
H -0.1178 0.4839 0.8862
H -1.8772 2.4106 -1.9146
C 0.8617 -0.2722 -0.9405
C -0.9920 -1.8355 2.5070
H 1.5784 1.7075 -0.5027
H 1.5542 -1.0710 -1.1744
P 0.4732 -1.8846 1.3987
H -1.8850 -2.0848 1.9350
C -1.1365 1.7755 -1.4276
H -0.8043 -1.6889 -1.1927
H 2.6310 -0.9370 1.9720
H 1.9635 -1.8563 3.3211
C -1.6352 0.3329 -1.4259
H -1.9115 0.0692 -2.4504
C 0.2032 1.8661 -2.1461
SMILES: CP(C)[C@H]1[C@@H]2CCCC[C@@H]21

14
C4H3F3N2OS
H 3.2758 0.2697 -1.1321
H -1.2011 -0.2140 -2.9977
C 1.0464 -0.0693 -0.7384
F -1.6873 -0.6921 1.8807
F 0.3945 -1.0499 2.2505
C -0.5958 -0.1033 -2.1155
N -1.1057 0.3301 -0.9332
C -0.5235 -0.0999 2.1565
C -0.0543 0.3563 -0.0535
N 0.6874 -0.3603 -2.0361
F -0.6266 0.5202 3.3109
S 2.6540 -0.2904 -0.0889
O -0.2063 0.8334 1.2190
H -2.0576 0.5693 -0.7221
SMILES: FC(F)(F)Oc1[nH]cnc1S